Star of single atoms of B and N, B10N10, calculated:

Start (Å):
B (-0.42, 4.22, -0.10); N (-1.04, 2.56, -0.02); B (-1.48, 1.04, 0.03); N (-2.11, -0.55, 0.08); B (-2.53, -2.04, 0.01); N (-3.08, -3.83, 0.05); B (-1.61, -3.32, -0.08); N (-0.09, -2.23, 0.00); B (1.16, -1.39, -0.03); N (2.59, -0.33, -0.09); B (3.96, 0.55, -0.05); N (5.23, 1.60, 0.07); B (2.44, 1.81, -0.02); N (0.86, 1.83, -0.02); B (-2.55, 1.78, -0.06); N (-4.12, 1.86, 0.05); B (-3.84, 0.70, -0.03); N (1.56, -3.39, 0.07); B (2.93, -4.33, 0.08); N (2.56, -2.18, -0.06)

Relaxed: B10N10
Energy released: 876 kcal/mol, ±2%